Conformers, computed (gas phase, atoms numbered as in the SMILES, hydrogens last, ±0.4 kJ/mol)

**C#CN1C[C@@H](/N=C/[C@@]23CCCC[C@@H]2CNCC3)C[C@H]1C(N)=O**

{"conformer": "1", "shape": "C4-C5-N6-C7 137°; N6-C7-C8-C9 104°; C18-C19-C20-N21 135°; C19-C20-N21-H47 -13°; C7 on C8 equatorial; C17 on C8 axial; C14 on C13 equatorial; C7 on C8 axial; C9 on C8 equatorial; C12 on C13 axial", "relative_energy_kj_per_mol": 0.0}
{"conformer": "2", "shape": "C4-C5-N6-C7 132°; N6-C7-C8-C9 -105°; C18-C19-C20-N21 103°; C19-C20-N21-H47 11°; C7 on C8 equatorial; C17 on C8 axial; C14 on C13 equatorial; C7 on C8 axial; C9 on C8 equatorial; C12 on C13 axial", "relative_energy_kj_per_mol": 8.8}
{"conformer": "3", "shape": "C4-C5-N6-C7 -22°; N6-C7-C8-C9 102°; C18-C19-C20-N21 102°; C19-C20-N21-H47 177°; C7 on C8 equatorial; C17 on C8 axial; C14 on C13 equatorial; C7 on C8 axial; C9 on C8 equatorial; C12 on C13 axial", "relative_energy_kj_per_mol": 11.2}
{"conformer": "4", "shape": "C4-C5-N6-C7 -121°; N6-C7-C8-C9 124°; C18-C19-C20-N21 104°; C19-C20-N21-H47 10°", "relative_energy_kj_per_mol": 20.3}
{"conformer": "5", "shape": "C4-C5-N6-C7 -123°; N6-C7-C8-C9 97°; C18-C19-C20-N21 102°; C19-C20-N21-H47 176°", "relative_energy_kj_per_mol": 23.1}

**C#CN1C[C@@H](/N=C/[C@]23CCCC[C@@H]2CNCC3)C[C@@H]1C(N)=O**

{"conformer": "1", "shape": "C4-C5-N6-C7 -124°; N6-C7-C8-C9 124°; C18-C19-C20-N21 -120°; C19-C20-N21-H47 -4°; C7 on C8 axial; C17 on C8 equatorial; C14 on C13 equatorial; C7 on C8 axial; C9 on C8 equatorial; C12 on C13 equatorial", "relative_energy_kj_per_mol": 0.0}
{"conformer": "2", "shape": "C4-C5-N6-C7 -127°; N6-C7-C8-C9 122°; C18-C19-C20-N21 -110°; C19-C20-N21-H47 -9°; C7 on C8 axial; C17 on C8 equatorial; C14 on C13 equatorial; C7 on C8 axial; C9 on C8 equatorial; C12 on C13 equatorial", "relative_energy_kj_per_mol": 0.8}
{"conformer": "3", "shape": "C4-C5-N6-C7 -127°; N6-C7-C8-C9 124°; C18-C19-C20-N21 -117°; C19-C20-N21-H47 -174°; C7 on C8 axial; C17 on C8 equatorial; C14 on C13 equatorial; C7 on C8 axial; C9 on C8 equatorial; C12 on C13 equatorial", "relative_energy_kj_per_mol": 1.5}
{"conformer": "4", "shape": "C4-C5-N6-C7 -130°; N6-C7-C8-C9 119°; C18-C19-C20-N21 -122°; C19-C20-N21-H47 -2°; C7 on C8 axial; C17 on C8 equatorial; C14 on C13 equatorial; C7 on C8 axial; C9 on C8 equatorial; C12 on C13 equatorial", "relative_energy_kj_per_mol": 1.7}
{"conformer": "5", "shape": "C4-C5-N6-C7 -124°; N6-C7-C8-C9 -48°; C18-C19-C20-N21 -119°; C19-C20-N21-H47 -175°; C7 on C8 axial; C17 on C8 equatorial; C14 on C13 equatorial; C7 on C8 axial; C9 on C8 equatorial; C12 on C13 equatorial", "relative_energy_kj_per_mol": 3.4}

**C#CN1C[C@@H](NC(=O)c2ccccc2)C[C@H]1C**

{"conformer": "1", "shape": "C4-C5-N6-C7 -171°; C5-N6-C7-O8 7°; N6-C7-C9-C10 160°", "relative_energy_kj_per_mol": 0.0}
{"conformer": "2", "shape": "C4-C5-N6-C7 -170°; C5-N6-C7-O8 6°; N6-C7-C9-C10 -159°", "relative_energy_kj_per_mol": 1.3}
{"conformer": "3", "shape": "C4-C5-N6-C7 -82°; C5-N6-C7-O8 -7°; N6-C7-C9-C10 -163°", "relative_energy_kj_per_mol": 3.2}
{"conformer": "4", "shape": "C4-C5-N6-C7 -78°; C5-N6-C7-O8 -6°; N6-C7-C9-C10 157°", "relative_energy_kj_per_mol": 4.8}
{"conformer": "5", "shape": "C4-C5-N6-C7 -162°; C5-N6-C7-O8 4°; N6-C7-C9-C10 159°", "relative_energy_kj_per_mol": 5.9}